Bond dissociation enthalpies, computed (isolated molecules, 298.15 K, machine-learned potential, ±0.02 eV)

**CCNC(=O)CC(N)=O**

bond	radicals formed	bond dissociation enthalpy (eV)
C-C	methyl radical ([CH3]) + [CH2]NC(=O)CC(N)=O	3.626
C-N	ethyl radical ([CH2]C) + [NH]C(=O)CC(N)=O	4.265
C-N	CC[NH] + NC(=O)C[C]=O	4.327
C-C	CCN[C]=O + [CH2]C(N)=O	3.768
C-C	[CH2]C(=O)NCC + N[C]=O	3.746
C-N	CCNC(=O)C[C]=O + amino radical ([NH2])	4.402
C-H	[CH2]CNC(=O)CC(N)=O + hydrogen atom ([H])	4.439
C-H	C[CH]NC(=O)CC(N)=O + hydrogen atom ([H])	4.032
N-H	CC[N]C(=O)CC(N)=O + hydrogen atom ([H])	4.758
C-H	CCNC(=O)[CH]C(N)=O + hydrogen atom ([H])	4.033
N-H	CCNC(=O)CC([NH])=O + hydrogen atom ([H])	4.971

**OCC1CC(Cl)CO1**

bond	radicals formed	bond dissociation enthalpy (eV)
C-O	hydroxyl radical ([OH]) + [CH2]C1CC(Cl)CO1	4.198
C-C	[CH2]O + ClC1C[CH]OC1	3.694
C-Cl	OCC1C[CH]CO1 + chlorine atom ([Cl])	3.611
O-H	[O]CC1CC(Cl)CO1 + hydrogen atom ([H])	4.644
C-H	O[CH]C1CC(Cl)CO1 + hydrogen atom ([H])	4.149
C-H	OC[C]1CC(Cl)CO1 + hydrogen atom ([H])	4.097
C-H	OCC1[CH]C(Cl)CO1 + hydrogen atom ([H])	4.270
C-H	OCC1C[C](Cl)CO1 + hydrogen atom ([H])	4.208
C-H	OCC1CC(Cl)[CH]O1 + hydrogen atom ([H])	3.947

**CSc1nsc2c1C(C(=O)Nc1ccccc1)CCC2**

bond	radicals formed	bond dissociation enthalpy (eV)
C-S	methyl radical ([CH3]) + O=C(Nc1ccccc1)C1CCCc2snc([S])c21	3.090
C-S	C[S] + O=C(Nc1ccccc1)C1CCCc2sn[c]c21	3.840
C-C	CSc1nsc2c1[CH]CCC2 + O=[C]Nc1ccccc1	3.324
C-N	CSc1nsc2c1C([C]=O)CCC2 + [NH]c1ccccc1	3.734
C-N	CSc1nsc2c1C(C([NH])=O)CCC2 + phenyl radical ([c]1ccccc1)	4.884
C-H	[CH2]Sc1nsc2c1C(C(=O)Nc1ccccc1)CCC2 + hydrogen atom ([H])	4.134
C-H	CSc1nsc2c1[C](C(=O)Nc1ccccc1)CCC2 + hydrogen atom ([H])	3.835
N-H	CSc1nsc2c1C(C(=O)[N]c1ccccc1)CCC2 + hydrogen atom ([H])	4.218
C-H	CSc1nsc2c1C(C(=O)Nc1[c]cccc1)CCC2 + hydrogen atom ([H])	4.920
C-H	CSc1nsc2c1C(C(=O)Nc1c[c]ccc1)CCC2 + hydrogen atom ([H])	4.880
C-H	CSc1nsc2c1C(C(=O)Nc1cc[c]cc1)CCC2 + hydrogen atom ([H])	4.916
C-H	CSc1nsc2c1C(C(=O)Nc1ccccc1)[CH]CC2 + hydrogen atom ([H])	4.327
C-H	CSc1nsc2c1C(C(=O)Nc1ccccc1)C[CH]C2 + hydrogen atom ([H])	4.306
C-H	CSc1nsc2c1C(C(=O)Nc1ccccc1)CC[CH]2 + hydrogen atom ([H])	3.708

**O=[N+]([O-])c1cccc(NCCl)c1**

bond	radicals formed	bond dissociation enthalpy (eV)
C-N	O=[N+]([O-])c1c[c]ccc1 + [NH]CCl	4.488
C-N	[NH]c1cccc([N+](=O)[O-])c1 + [CH2]Cl	3.307
C-Cl	[CH2]Nc1cccc([N+](=O)[O-])c1 + chlorine atom ([Cl])	3.389
C-H	O=[N+]([O-])c1[c]ccc(NCCl)c1 + hydrogen atom ([H])	5.054
C-H	O=[N+]([O-])c1c[c]cc(NCCl)c1 + hydrogen atom ([H])	4.920
C-H	O=[N+]([O-])c1cc[c]c(NCCl)c1 + hydrogen atom ([H])	4.918
N-H	O=[N+]([O-])c1cccc([N]CCl)c1 + hydrogen atom ([H])	4.075
C-H	O=[N+]([O-])c1cccc(N[CH]Cl)c1 + hydrogen atom ([H])	4.125
C-H	O=[N+]([O-])c1[c]c(NCCl)ccc1 + hydrogen atom ([H])	5.017
C-N	O=[N+][O-] + ClCNc1c[c]ccc1	3.190

**BrCCC1CO1**

bond	radicals formed	bond dissociation enthalpy (eV)
C-Br	bromine atom ([Br]) + [CH2]CC1CO1	3.096
C-C	[CH2]Br + [CH2]C1CO1	3.805
C-C	[CH2]CBr + [CH]1CO1	4.081
C-H	Br[CH]CC1CO1 + hydrogen atom ([H])	4.306
C-H	BrC[CH]C1CO1 + hydrogen atom ([H])	4.137
C-H	BrCC[C]1CO1 + hydrogen atom ([H])	4.476
C-H	BrCCC1[CH]O1 + hydrogen atom ([H])	4.498

**CC(=O)c1c[nH]c(Cl)n1**

bond	radicals formed	bond dissociation enthalpy (eV)
C-C	methyl radical ([CH3]) + O=[C]c1c[nH]c(Cl)n1	3.825
C-C	acetyl radical (C[C]=O) + Clc1n[c]c[nH]1	4.587
C-Cl	CC(=O)c1c[nH][c]n1 + chlorine atom ([Cl])	4.285
C-H	[CH2]C(=O)c1c[nH]c(Cl)n1 + hydrogen atom ([H])	4.154
C-H	CC(=O)c1[c][nH]c(Cl)n1 + hydrogen atom ([H])	5.287
N-H	CC(=O)C1=C[N]C(Cl)=N1 + hydrogen atom ([H])	4.066